# Geometry, computed (isolated molecules, Å, at the energy minimum)

14
C4H5F2N3
C -0.7517 -0.5783 -1.0625
C 1.3839 0.8963 1.5309
H -2.1496 -1.3375 -2.2662
H -0.7734 -2.2584 -2.1705
N -1.1465 -1.3234 -2.1685
H 2.3693 1.0923 1.1141
H 1.4151 -1.0758 -0.7549
C 0.4061 0.4088 0.5243
C 0.5344 -0.5237 -0.4803
H -1.2764 1.5552 1.0753
F 0.9184 2.0442 2.0942
F 1.5333 -0.0035 2.5386
N -1.5979 0.2555 -0.4701
N -0.8651 0.8484 0.4956
SMILES: Nc1cc(C(F)F)[nH]n1

14
C3H7FN2O
H -0.5558 -0.9134 1.3192
H 0.5666 1.0201 -0.7792
N 1.2351 0.0425 1.7258
O 1.8350 -0.8945 -1.2648
H -1.8886 -0.8003 -0.9027
C -0.0470 0.0141 1.0547
C -1.3965 0.1599 -1.0563
H 1.7539 0.8754 1.4835
N 0.6771 -1.0771 -0.9724
H -1.9888 0.9549 -0.6050
H 1.8062 -0.7487 1.4624
F -1.3341 0.3940 -2.4188
C -0.0051 0.1394 -0.4799
H -0.6582 0.8336 1.4334
SMILES: NC[C@H](CF)N=O

30
C14H13NO2
C 1.9140 1.5808 -1.0043
C 0.9890 -0.6402 -1.0048
C -0.8429 1.4242 1.5779
H 2.6325 2.2971 -1.3766
C 1.9042 0.2848 -1.5056
H -2.2922 0.1864 4.3897
C -1.1720 0.5259 2.5964
H -1.1962 3.3950 0.7992
N 1.4802 -2.3111 -2.7066
C 1.0193 1.9531 -0.0095
H -0.7176 -0.4554 2.6091
H 1.0506 2.9574 0.3902
H -3.3102 2.4437 4.3967
C -2.6235 2.1601 3.6121
H -0.5999 -1.0019 0.3639
C 0.9173 -2.0488 -1.4927
H 1.8847 -3.7022 -4.1730
O 0.3880 -2.9359 -0.8372
H 1.7761 -4.3342 -2.5137
H -0.4329 -4.0440 -2.6589
O 0.0080 -3.9975 -3.5138
C 0.1013 1.0339 0.5086
C 1.3378 -3.6484 -3.2371
H 1.5827 -1.5484 -3.3520
C -1.4207 2.6963 1.5938
C 0.1013 -0.2643 -0.0005
C -2.3040 3.0614 2.6025
H -2.7490 4.0464 2.5949
H 2.6288 -0.0054 -2.2538
C -2.0549 0.8910 3.6051
SMILES: O=C(NCO)c1cccc(-c2ccccc2)c1

27
C10H12O3S2
C -1.1524 -0.0124 1.5493
C 2.7125 1.0952 0.3347
C 1.3843 0.7567 0.5904
O -1.5254 0.1062 0.1593
S -2.7508 -2.2192 0.3995
H -0.4556 -3.5797 -3.1486
H -2.3448 0.4034 -2.0679
H -2.0512 -0.1826 2.1343
H 0.9000 0.0105 -0.0226
C -2.3426 -0.6633 -1.8524
H 3.2361 0.5755 -0.4551
H -1.3850 -3.3660 -1.6337
S -0.8855 -1.3225 -2.7697
H 3.1369 3.5403 2.6353
C 3.3507 2.0898 1.0621
C -2.1979 -0.8949 -0.3846
C 1.3333 2.4344 2.3358
H 0.7746 2.9379 3.1114
O -0.6047 1.1823 1.9437
H -0.4589 -0.8500 1.6353
H -3.2281 -1.1472 -2.2553
O 0.3079 -1.1166 -1.9173
H -2.2085 -3.2510 -3.2238
H 4.3788 2.3453 0.8502
C 0.7110 1.4306 1.6010
C 2.6527 2.7620 2.0625
C -1.2874 -3.0649 -2.6741
SMILES: C[S@](=O)CC(=S)OCOc1ccccc1

29
C9H14N4O2
H -2.4140 4.1243 -0.8421
O -0.4216 3.9409 -0.3520
H 2.0258 -0.1801 1.2320
H 2.1716 -1.1332 -1.0201
H -1.2691 4.9293 -1.9441
C -0.8312 1.8443 -1.1813
C 1.1172 -0.5359 0.7417
O -0.4618 -3.7371 1.6304
C 0.4958 0.6653 0.1056
C 0.8082 -2.1933 2.6121
C -1.4577 2.7248 -2.2070
H 2.1165 -2.3665 0.2370
N 0.5930 1.9026 0.5868
H -0.0614 -0.2725 2.5097
H -2.4727 2.4697 -2.5068
H -0.5382 -0.3134 -1.4064
N 0.3633 -2.1676 -0.9742
C 0.1731 -1.0919 1.8298
H 1.6001 -1.9517 3.3120
H -0.8434 2.8175 -3.1066
H 0.6837 -2.7314 -1.7502
N 0.5593 -3.4441 2.5620
H -0.7576 -1.4303 1.3806
N -0.3266 0.5786 -0.9789
C 1.5266 -1.6006 -0.2762
C -1.4596 4.0335 -1.3619
C -0.2252 2.6003 -0.2349
H -0.5697 -4.6828 1.7506
H -0.1243 -2.7987 -0.3478
SMILES: NC[C@H](C/C=N\O)c1nc2c([nH]1)CCO2

44
C15H26N2O
H 0.1747 -0.9183 -2.3451
C 2.0260 -1.7092 3.5676
H -0.5406 0.0753 -4.4727
C 0.5893 2.5208 -0.0172
H 1.7084 0.4705 -3.7134
H 0.2948 3.1625 0.8105
H 3.3293 -2.6452 0.8510
H -2.0132 -1.1876 2.0236
C -0.3304 -2.3977 -0.0632
H 1.9488 -1.5662 4.6314
C 2.6880 -2.2296 1.6094
H 1.3347 1.8783 -2.7292
H 1.4022 -1.2850 -0.6228
C 1.1779 1.1980 0.4977
N 1.0728 -1.2701 2.7034
C -0.5936 0.6137 -1.0530
H -1.1235 1.5115 -3.6399
C -3.0380 0.7021 2.0400
C -0.9398 0.4422 -3.5272
H -1.8991 -0.0458 -3.3522
C -2.0706 -0.2786 1.4169
C -0.6392 2.1418 -0.8710
H -2.6787 1.0164 3.0186
H -1.5529 2.4191 -0.3483
H -0.9972 -2.1492 -0.8893
C 0.1039 0.1383 0.2424
H 0.1972 -3.3164 -0.3149
H 0.2838 -0.6731 2.8909
C 1.3925 0.7891 -2.7199
C 0.6901 -1.2832 0.2054
H 2.0885 0.9318 -0.0350
H 2.1738 0.4981 -2.0210
H -0.6532 2.6621 -1.8279
C 1.4936 -1.5842 1.4313
H 1.4246 1.2307 1.5566
H -0.9353 -2.6030 0.8165
H -4.0184 0.2427 2.1630
H -2.4111 -0.5750 0.4258
N 3.0144 -2.3061 2.9464
H -3.1413 1.5865 1.4140
O -0.7892 0.3384 1.3684
H 1.3263 3.0697 -0.6018
C 0.0393 0.1652 -2.3875
H -1.6097 0.2184 -1.0786
SMILES: CCO[C@]1([C@H](C)c2cnc[nH]2)CCC[C@H]1C(C)C